Reaction enthalpies from bond strengths (computed, gas phase, 298.15 K, bond dissociation enthalpies in kJ/mol, machine-learned potential, ±2 kJ/mol):

CC(C)C(N)C(=O)NCN(C)C + C -> CNC(=O)C(N)C(C)C + CN(C)C; broken N-C in CC(C)C(N)C(=O)NCN(C)C 386.3, C-H in C 438.0; formed N-C in CNC(=O)C(N)C(C)C 404.0, C-H in CN(C)C 386.8; ΔH 824.3 - 790.8 = 33.5 kJ/mol

CC(C)CNC(=O)C(N)C(F)(F)F + OO -> CC(C)CNC(=O)O + NC(O)C(F)(F)F; broken C-C in CC(C)CNC(=O)C(N)C(F)(F)F 329.1, O-O in OO 209.5; formed C-O in CC(C)CNC(=O)O 457.1, C-O in NC(O)C(F)(F)F 382.7; ΔH 538.6 - 839.8 = -301.2 kJ/mol

CC(C)CNC(=O)C(N)C(N)=O + BrBr -> NC(=O)C(N)C(=O)NCBr + CC(C)Br; broken C-C in CC(C)CNC(=O)C(N)C(N)=O 343.4, Br-Br in BrBr 192.5; formed C-Br in NC(=O)C(N)C(=O)NCBr 265.8, C-Br in CC(C)Br 297.8; ΔH 535.9 - 563.6 = -27.7 kJ/mol

CC(C)CNC(=O)C(N)C=O + C -> CNC(=O)C(N)C=O + CC(C)C; broken N-C in CC(C)CNC(=O)C(N)C=O 428.7, C-H in C 438.0; formed N-C in CNC(=O)C(N)C=O 419.5, C-H in CC(C)C 425.8; ΔH 866.7 - 845.3 = 21.4 kJ/mol